## Computed heats of reaction (isolated molecules, 298.15 K, from a machine-learned potential, ±3 kJ/mol)

{"reaction": "CC(CCN)OS(C)(=O)=O + N → CC(N)CCN + CS(=O)(=O)O", "type": "exchange of methylsulfonyloxy for amino", "delta_h_kj_per_mol": 21.1}
{"reaction": "CC(CCN)OS(C)(=O)=O + C → CCC(C)OS(C)(=O)=O + CN", "type": "exchange of groups with methane", "delta_h_kj_per_mol": 26.3}
{"reaction": "CC(CCN)OS(C)(=O)=O + ClCl → CC(OS(C)(=O)=O)C(Cl)CN + Cl", "type": "chlorination of a saturated carbon", "delta_h_kj_per_mol": -118.3}
{"reaction": "CC(CCN)OS(C)(=O)=O + O → CC(O)CCN + CS(=O)(=O)O", "type": "hydrolysis of the sulfonate or sulfate", "delta_h_kj_per_mol": 17.1}
{"reaction": "CC(CCN)P(C)(C)=O + ClCl → CC(C(Cl)CN)P(C)(C)=O + Cl", "type": "chlorination of a saturated carbon", "delta_h_kj_per_mol": -124.9}
{"reaction": "CC(CCN)P(C)(C)=O + ClCl → CC(CC(N)Cl)P(C)(C)=O + Cl", "type": "chlorination of a saturated carbon", "delta_h_kj_per_mol": -148.7}
{"reaction": "CC(CCN)P(C)(C)=O + C → CC(C)P(C)(C)=O + CCN", "type": "exchange of groups with methane", "delta_h_kj_per_mol": 17.3}
{"reaction": "CC(CCN)S(C)(=O)=O + ClCl → CC(CC(N)Cl)S(C)(=O)=O + Cl", "type": "chlorination of a saturated carbon", "delta_h_kj_per_mol": -148.4}
{"reaction": "CC(CCN)S(C)(=O)=O + C → CC(C)S(C)(=O)=O + CCN", "type": "exchange of groups with methane", "delta_h_kj_per_mol": 13.1}
{"reaction": "CC(CCN)S(C)(=O)=O + ClCl → CC(CCN)S(=O)(=O)CCl + Cl", "type": "chlorination of a saturated carbon", "delta_h_kj_per_mol": -97.7}
{"reaction": "CC(CCN)[N+](=O)[O-] + ClCl → NCCC(CCl)[N+](=O)[O-] + Cl", "type": "chlorination of a saturated carbon", "delta_h_kj_per_mol": -109.7}
{"reaction": "CC(CCN)[N+](=O)[O-] + C → CCC(C)[N+](=O)[O-] + CN", "type": "exchange of groups with methane", "delta_h_kj_per_mol": 22.3}
{"reaction": "CC(CCN)[N+](=O)[O-] + 3 [H][H] → CC(N)CCN + 2 O", "type": "reduction of the nitro group with hydrogen", "delta_h_kj_per_mol": -422.6}
{"reaction": "CC(CCN)[N+](=O)[O-] + ClCl → CC(Cl)(CCN)[N+](=O)[O-] + Cl", "type": "chlorination of a saturated carbon", "delta_h_kj_per_mol": -106.9}